Geometry (computed, gas phase, Å, at the energy minimum):

CN(CC=O)C(=O)CO, C5H9NO3

18
CN(CC=O)C(=O)CO
H -0.1458 -0.2747 -2.4381
O -2.2711 0.0554 2.3236
C 1.5254 -0.6598 -0.4596
H -2.5217 -0.5115 0.3694
H 3.4544 0.4301 -0.3412
H 1.7695 -1.1249 -1.4178
H -1.4837 -0.2435 2.8019
O 0.1825 -0.6638 1.8633
C -0.5217 0.2094 -1.5391
C 2.3626 0.5906 -0.3047
H -1.9540 1.1454 0.6098
C -1.8763 0.1208 0.9858
N 0.1114 -0.4021 -0.3843
H 1.8096 -1.3535 0.3316
H -0.3078 1.2771 -1.5951
O 1.8968 1.6911 -0.1566
H -1.5959 0.0564 -1.5056
C -0.4343 -0.3425 0.8566

Rotational constants (GHz): 2.798, 1.072, 0.965

CN(CC=O)C(=O)CS, C5H9NO2S

18
CN(CC=O)C(=O)CS
C 1.6537 -0.3102 1.9448
H 2.0972 -0.0580 2.9243
H 0.4281 0.6015 -1.9629
C -0.9845 -0.3568 0.1456
H 1.6219 -0.4827 -1.1937
H 1.3135 1.6710 1.2517
H 1.7013 1.2681 -0.9594
H -0.7301 -1.3412 -1.7784
H -0.0589 0.9303 2.0781
N 0.1736 0.3594 0.0997
C 0.7420 0.7462 1.3623
H -2.2183 -1.7103 -0.8945
C -1.5159 -0.9253 -1.1520
O -1.6079 -0.5193 1.1835
H -3.2020 0.7208 -1.2121
S -2.3407 0.3386 -2.1617
O 1.9011 -1.3550 1.3987
C 1.0260 0.4229 -1.0741

Rotational constants (GHz): 2.857, 0.777, 0.712

CN(CC=O)C(=O)CS(C)(=O)=O, C6H11NO4S

23
CN(CC=O)C(=O)CS(C)(=O)=O
H -1.7696 -1.1822 -0.2473
H -2.0140 -2.5436 -1.3861
C -1.5403 1.8012 1.2432
S 0.1600 -1.8129 -1.4368
H -1.2066 -2.8337 0.1838
C 1.2650 -1.2931 -0.1250
O -0.0182 -0.7031 -2.3283
O 0.6806 -3.0499 -1.9378
C -1.3683 -2.1209 -0.6195
N 0.6890 1.0286 0.5403
O 0.1221 -0.7101 1.8575
H 2.1522 -0.9405 -0.6470
O -2.0694 1.1198 0.4035
H 1.6592 0.9273 -1.3197
C -0.0420 1.8789 1.4453
H 1.6271 2.5215 -0.5581
H 0.1675 1.8441 -1.3269
H -2.1355 2.4254 1.9318
H 0.1635 1.5960 2.4780
C 0.6439 -0.2968 0.8311
C 1.0553 1.6125 -0.7395
H 1.5046 -2.1831 0.4495
H 0.2743 2.9145 1.3081

Rotational constants (GHz): 1.453, 0.581, 0.566

CN(CC=O)C(=O)C[S@](C)=O, C6H11NO3S

22
CN(CC=O)C(=O)C[S@](C)=O
N 0.8842 -0.2734 -0.3559
O -0.9175 1.1405 2.1047
C 0.9026 -2.4052 0.8993
O -0.4635 0.4287 -2.0402
H -2.4055 2.3291 -0.8944
H 0.3710 -0.4849 1.6676
H 2.4289 -1.1923 -1.4388
H -0.7115 2.4770 -0.3461
C 2.0647 -0.1923 -1.1980
H 2.8458 0.3599 -0.6774
H 2.0576 -0.6706 1.3008
S -1.9943 1.0621 1.0829
C -1.5652 -0.2751 -0.0734
C 1.0582 -0.9041 0.9275
C -1.7520 2.4424 -0.0320
H -2.0115 3.3328 0.5347
H 1.7999 0.3213 -2.1147
H -1.5201 -1.1739 0.5381
H 1.1765 -2.9178 1.8386
C -0.3294 -0.0256 -0.9134
O 0.4858 -3.0217 -0.0490
H -2.4047 -0.3570 -0.7608

Rotational constants (GHz): 1.425, 0.711, 0.600